Geometry (computed, isolated molecules, Å, at the energy minimum)

20
C8H6FNO4
H -0.6983 -3.2702 2.7499
C -0.0341 -2.4723 3.0697
F 2.5971 0.7665 -1.6440
C 1.0030 -0.0817 -0.1719
C -0.7296 -1.0057 1.3993
H 1.7777 -0.6529 0.3152
O 1.7636 2.8937 -3.0069
C -1.3125 0.5792 -0.4067
O -1.8659 -1.1075 1.7866
H -0.5251 -1.8826 3.8384
C 0.3485 1.4690 -1.8889
O -0.1955 2.5007 -3.8597
N 0.6709 2.3526 -3.0093
H -1.7176 1.9547 -2.0186
H -2.3328 0.5035 -0.0631
C 1.3342 0.7345 -1.2387
C -0.9766 1.3830 -1.4818
O 0.3093 -1.6401 1.9531
C -0.3215 -0.1509 0.2471
H 0.9052 -2.8734 3.4304

Structure: COC(=O)c1ccc([N+](=O)[O-])c(F)c1

22
C10H9NO2
C 0.7602 0.9666 -0.9542
C -0.4493 2.0041 0.9227
H -2.0311 -4.0724 0.7865
C -0.8473 0.7428 1.3123
C 0.3557 2.1002 -0.2147
C -0.9320 -1.7138 1.0896
C -0.4551 -0.4031 0.5899
N 0.8933 3.2008 -0.8272
O -0.5014 -2.7434 0.3383
H 0.7788 4.1484 -0.5232
O -1.6316 -1.8630 2.0630
H 0.6364 -1.1899 -1.0778
C 1.6229 2.7996 -1.9266
H -0.7510 2.8810 1.4780
C 0.3447 -0.3014 -0.5384
C -0.9453 -4.0244 0.7911
H -0.5270 -4.7404 0.0931
H -1.4697 0.6041 2.1838
C 1.5672 1.4415 -2.0404
H -0.5865 -4.2151 1.7990
H 2.0428 0.8518 -2.8038
H 2.1252 3.5259 -2.5408

Structure: COC(=O)c1ccc2[nH]ccc2c1

48
C18H25N3O2
C 0.7778 1.5626 -0.6781
C -1.6353 -0.9654 -0.5999
C 2.2236 1.8338 2.1819
H 0.6911 -0.0297 0.7447
H -1.3711 1.6514 -3.4202
C 0.7454 3.8809 0.1630
O 0.4487 -4.6185 -0.7906
C -3.4645 -2.1456 0.5455
H 0.2599 0.1848 -2.2258
C -2.7223 -3.3007 0.4391
H 0.0798 -2.1854 -1.1551
H 2.5563 4.9263 0.5309
H 0.6653 4.3393 -0.8356
H 1.8282 -0.3036 -0.5700
H 2.7694 1.5341 3.0790
H 3.4056 1.3304 0.4273
H 0.4113 -6.7469 0.6527
C 2.5325 3.3190 1.9463
H 0.2054 2.4337 -3.2336
C 2.2116 3.8900 0.5678
H -0.8350 2.5951 0.0494
H 3.0329 -0.0231 1.4564
H -1.1634 -7.5899 0.6190
C -0.8979 -2.1494 -0.6957
O -1.2796 -5.6183 0.2316
C -0.6476 -4.5523 -0.2892
C -1.4467 -3.3078 -0.1761
H 1.1649 1.7085 2.3974
H -0.3633 -7.0975 -0.9000
C -2.8999 -0.9766 0.0159
H 0.1771 4.5091 0.8525
N -2.4753 1.1290 -0.6682
H 3.6017 3.4753 2.1143
C 2.6076 0.8882 1.0320
H -4.4361 -2.1463 1.0178
C -0.6661 2.0590 -2.6974
H -4.2292 0.6670 0.2682
C -0.2440 0.9933 -1.6895
H -1.1521 2.8962 -2.1993
H -3.1117 -4.2274 0.8319
N -3.3518 0.2991 -0.0444
C 1.4527 0.4538 0.1264
N 0.1623 2.5484 0.2095
H 2.0160 3.9085 2.7086
H 1.5442 2.0553 -1.2897
C -1.4325 0.3920 -1.0041
C -0.5427 -6.8411 0.1408
H 2.7972 3.3613 -0.1871

Structure: COC(=O)c1ccc2[nH]nc([C@@H](C)[C@@H]3CCCCCCN3)c2c1

48
C18H25N3O2
C 1.5248 0.0050 1.7679
C -0.0480 2.2108 0.8069
C 2.0858 -2.4718 1.2382
N 0.9734 3.8807 -0.0726
C -0.0934 -3.2323 2.4145
C -0.6239 1.3405 1.8777
H -1.0558 -0.2572 3.5969
H 0.7794 -4.0321 0.6190
H -0.6975 -4.1400 2.3496
H 0.4030 2.4444 -4.4224
C -0.0789 2.0205 -0.6142
C 0.6757 -3.0568 1.0977
H 1.8106 0.3010 0.7543
H 1.3119 4.1795 -2.9097
N -0.4269 -0.8187 3.0428
N 0.5840 3.3276 1.1068
C -0.0050 -0.0689 1.8576
H 1.8570 0.8090 2.4318
O -1.5505 -0.8037 -3.3621
H -0.3480 1.8032 2.8304
C 0.2829 2.3495 -3.3541
H -1.5984 -2.3935 3.6752
H -2.5622 2.3072 1.8433
C -1.2279 -0.5620 -5.9339
C -2.1490 1.3040 1.7497
H -2.4452 0.9081 0.7780
H -0.3912 -0.5765 0.9668
H 0.0792 -2.4604 0.4051
C 2.2568 -1.2701 2.1634
H 2.4605 -2.2197 0.2422
H 0.6051 -3.3811 3.2412
C -1.0588 -2.1049 2.7717
H -1.8017 -2.0239 1.9624
C -0.3993 1.2191 -2.8447
H -1.1102 0.1716 -1.1348
H 1.4737 4.7484 -0.0599
H -2.3057 -0.6405 -5.8216
H -0.7787 -1.5306 -5.7321
C 0.7907 3.3184 -2.5172
H 1.9502 -1.5380 3.1747
H 3.3237 -1.0414 2.2128
C -0.9484 0.1725 -3.7405
C 0.6011 3.1351 -1.1406
H -2.6041 0.6779 2.5164
H -0.9686 -0.2179 -6.9283
O -0.7058 0.4243 -5.0382
H 2.7371 -3.2648 1.6158
C -0.5837 1.0482 -1.4840

Structure: COC(=O)c1ccc2[nH]nc([C@@H](C)[C@H]3CCCCCCN3)c2c1

35
C14H16NO3P
H -0.7092 -3.7924 -2.1077
C -1.5548 0.4686 -2.1157
O 2.9800 -1.6679 3.0791
C 3.6396 0.7910 3.6534
H -2.3843 3.1845 -1.7369
H 3.7120 1.8715 3.6927
C -1.2715 -1.9003 -1.7593
C 0.8897 -0.0204 0.6382
C -0.3756 -1.6231 -0.6836
C -0.0526 -0.2716 -0.3881
H -0.8161 2.1033 1.6497
H -2.5140 -1.0877 -3.2733
P -0.2482 2.5276 -0.6862
H -2.2774 2.4369 0.7012
C 0.1998 -2.6612 0.0928
C 1.0925 -2.3841 1.0936
H 1.1879 0.9963 0.8504
C -1.2364 2.7208 0.8576
C -1.8450 -0.8704 -2.4562
H -1.0053 3.3570 -2.8506
C 1.4530 -1.0468 1.3599
H -1.1895 3.7617 1.1773
H 3.3027 0.3913 4.6062
H -0.0891 -3.6870 -0.0867
C -1.3356 3.4722 -1.8194
H -3.0502 -3.8514 -3.0116
C 2.4437 -0.7971 2.4379
H 4.6004 0.3494 3.4023
H 1.5303 -3.1700 1.6912
C -0.6786 0.7989 -1.1092
H -1.2411 4.5250 -1.5545
N -1.5652 -3.2583 -2.0207
H -2.0427 1.2443 -2.6880
O -2.2306 -3.4202 -3.2647
O 2.6812 0.5097 2.6288

Structure: COC(=O)c1ccc2c(NO)ccc(P(C)C)c2c1

43
C15H21BClNO4
H -0.5966 0.2687 -1.9448
H 0.2726 1.9995 -3.2500
C -1.3543 -0.5286 2.1085
H -0.4174 -2.3439 -2.1379
H 1.8836 -2.6263 -3.9179
C 2.2636 1.5368 -0.4562
O -3.2325 0.8469 2.6290
H -3.4958 0.8232 5.2058
C -2.4741 -0.0357 2.9503
H 1.9521 1.4153 -3.1705
C 0.6948 -1.4055 0.4616
N 1.2196 -2.9856 -3.2441
O 0.1219 3.3315 0.5285
B -0.0958 2.6020 -0.5990
C 1.1949 2.0192 -2.6758
C -3.6227 -0.2296 4.9681
Cl 1.7911 3.7115 -2.7595
H -0.0860 -1.3051 -3.5198
C 1.7166 -1.7222 -0.5932
H -1.8550 3.3892 -0.8051
C 1.1984 -0.9698 -1.8355
H -3.5605 -0.8358 5.8644
O -1.2919 2.7417 -1.2361
C 0.3872 -1.9016 -2.7308
H 1.1336 -2.8382 2.0070
O -2.5584 -0.6810 4.1259
H 2.7036 2.5323 -0.3867
H 0.9858 3.1857 0.9149
H -1.8291 0.8805 0.5729
C 0.5010 -2.0185 1.6936
C -0.1250 -0.3522 0.0565
C 0.9487 1.5747 -1.2350
H -0.6953 -2.0381 3.4799
H 2.1105 1.1497 0.5530
H 2.9997 0.8988 -0.9479
H -4.5809 -0.3686 4.4747
C -0.5247 -1.5737 2.5205
C -1.1591 0.0860 0.8707
H 2.7023 -1.3670 -0.2856
C 0.2840 0.1674 -1.3037
H 1.8048 -2.7890 -0.7965
H 0.6546 -3.6682 -3.7299
H 2.0300 -0.5766 -2.4244

Structure: COC(=O)c1ccc2c(c1)[C@@H]([C@@](C)(CCl)B(O)O)[C@H](CN)C2